Proton affinities of CC(=O)NC1CCNC1 (calculated, gas phase, 298.15 K, machine-learned potential, ±0.5 kcal/mol):

| ion formed | atom | proton affinity (kcal/mol) |
| --- | --- | --- |
| CC(=O)NC1CC[NH2+]C1 | N | 238.5 |
| CC(=[OH+])NC1CCNC1 | O | 220.6 |